## Geometry and vibrations of Cc1cccnc1CCO, C8H11NO, computed (gas phase, Å, at the energy minimum)

Vibrational wavenumbers, cm⁻¹: 49, 133, 157, 178, 212, 256, 287, 390, 439, 492, 510, 542, 608, 632, 728, 756, 801, 853, 888, 956, 957, 993, 1013, 1058, 1079, 1088, 1103, 1129, 1188, 1220, 1243, 1258, 1283, 1315, 1382, 1404, 1421, 1449, 1463, 1474, 1490, 1494, 1508, 1512, 1624, 1642, 3015, 3024, 3038, 3065, 3099, 3102, 3129, 3176, 3181, 3213, 3733
Zero-point energy: 112.1 kcal/mol
Entropy at 298.15 K (vibrations below 60 cm^-1 counted as 60): 395.3 J/(mol K)
Rotational constants (GHz): 2.153, 1.072, 0.743

21
Cc1cccnc1CCO
C 0.5742 -0.5988 0.9519
H 0.7644 -2.5968 0.1766
H -0.5618 -2.3912 1.3069
H 1.7997 -0.3321 2.6868
C -1.6973 0.2002 -2.0411
C 1.3897 1.5357 1.7032
O -0.9067 1.0218 -2.8734
N 0.0343 1.4039 -0.2626
H 1.0966 -2.4438 1.9031
H -0.4339 1.5974 -2.2594
H -2.3835 0.8030 -1.4383
H -1.5220 -1.3853 -0.6104
C 0.7417 2.1110 0.6251
H -2.2943 -0.4285 -2.6996
C -0.0565 0.0793 -0.1057
C 0.4639 -2.0887 1.0926
C -0.8629 -0.6823 -1.1269
C 1.3015 0.1575 1.8600
H 1.9511 2.1452 2.3954
H -0.1848 -1.2856 -1.7378
H 0.7867 3.1782 0.4535